Calculated electron affinities of radicals (isolated molecules, 298.15 K, ±0.5 kcal/mol)

| radical | anion | electron affinity (kcal/mol) |
| --- | --- | --- |
| C1CCC2CCC2[N]C1 | C1CCC2CCC2[N-]C1 | 19.8 |